Reaction energies (computed, isolated molecules, 298.15 K, ±3 kJ/mol)

reaction	heat of reaction (kJ/mol)
Cc1ccc(CC(Cl)c2ccc(Cl)cc2)cc1 + ClCl -> Cc1ccc(CC(Cl)c2ccc(Cl)cc2)c(Cl)c1 + Cl	-127.1
Cc1ccc(CC(Cl)c2ccc(Cl)cc2)cc1 + ClCl -> Cc1ccc(CC(Cl)c2ccc(Cl)c(Cl)c2)cc1 + Cl	-114.1
ClC(CC1CO1)C1CC1 + [H][H] -> CCCC(Cl)CC1CO1	-149.3
ClC(CC1CO1)C1CC1 + O -> OCC(O)CC(Cl)C1CC1	-93.0
ClC(Cc1ccccc1)c1cccs1 + O[N+](=O)[O-] -> O=[N+]([O-])c1ccccc1CC(Cl)c1cccs1 + O	-119.1
ClC(Cc1ccccc1)c1cccs1 -> C(=Cc1cccs1)c1ccccc1 + Cl	36.4
ClC(Cl)Cc1ccco1 + C -> CCc1ccco1 + ClCCl	27.2
ClC(Cl)Cc1ccco1 + O[N+](=O)[O-] -> O=[N+]([O-])c1coc(CC(Cl)Cl)c1 + O	-111.4